Electron affinities of radicals (computed, isolated molecules, 298.15 K, machine-learned potential, ±2 kJ/mol)

radical,anion,electron affinity (kJ/mol)
[NH]c1cccnn1,[NH-]c1cccnn1,223.0
[O]Cc1ccc(O)nn1,[O-]Cc1ccc(O)nn1,234.0
[O]Cc1ccc(F)nn1,[O-]Cc1ccc(F)nn1,250.2
[O]c1ccc(CO)nn1,[O-]c1ccc(CO)nn1,317.3
[O]c1ccc(Cl)nn1,[O-]c1ccc(Cl)nn1,323.1